Computed vibrations (isolated molecules, harmonic)

CC(=O)NC[C@H](CCC(N)=O)S(C)(=O)=O, C8H16N2O4S

Frequencies (harmonic, cm-1): 49, 57, 62, 72, 79, 95, 111, 120, 165, 186, 202, 216, 244, 254, 311, 328, 340, 386, 437, 453, 489, 503, 525, 543, 553, 614, 622, 665, 668, 694, 726, 794, 818, 840, 908, 936, 968, 977, 1010, 1016, 1045, 1058, 1068, 1112, 1143, 1158, 1170, 1211, 1228, 1265, 1301, 1311, 1321, 1348, 1351, 1363, 1385, 1407, 1416, 1438, 1460, 1465, 1480, 1484, 1496, 1498, 1508, 1574, 1646, 1716, 1758, 3056, 3059, 3064, 3065, 3070, 3076, 3110, 3140, 3146, 3148, 3156, 3168, 3183, 3537, 3617, 3692
Zero-point energy: 673.0 kJ/mol
Entropy at 298.15 K (vibrations below 60 cm^-1 counted as 60): 553.1 J/(mol K)
Rotational constants (GHz): 0.643, 0.438, 0.303

CC(=O)NC[C@H](CCC(N)=O)c1ccccc1, C13H18N2O2

Frequencies (harmonic, cm-1): 25, 39, 50, 60, 61, 75, 98, 126, 132, 170, 203, 212, 262, 296, 325, 366, 409, 416, 438, 457, 471, 505, 550, 580, 609, 628, 640, 646, 666, 711, 744, 765, 788, 826, 856, 857, 912, 928, 936, 986, 991, 1005, 1013, 1017, 1022, 1052, 1061, 1082, 1107, 1115, 1123, 1152, 1174, 1200, 1205, 1233, 1249, 1275, 1305, 1306, 1327, 1348, 1355, 1365, 1391, 1406, 1408, 1418, 1480, 1486, 1487, 1489, 1495, 1500, 1534, 1570, 1631, 1643, 1654, 1726, 1761, 3011, 3042, 3059, 3066, 3072, 3086, 3132, 3137, 3146, 3147, 3166, 3180, 3189, 3197, 3208, 3546, 3654, 3707
Zero-point energy: 782.0 kJ/mol
Entropy at 298.15 K (vibrations below 60 cm^-1 counted as 60): 562.9 J/(mol K)
Rotational constants (GHz): 0.636, 0.296, 0.229

CC(=O)NC[C@H](CCO)c1ccccc1, C12H17NO2

Frequencies (harmonic, cm-1): 37, 46, 59, 75, 104, 114, 143, 175, 180, 232, 246, 288, 344, 380, 411, 431, 460, 489, 524, 569, 614, 628, 637, 670, 684, 715, 772, 812, 838, 861, 865, 923, 930, 950, 989, 1005, 1007, 1018, 1041, 1049, 1060, 1063, 1096, 1119, 1133, 1152, 1173, 1193, 1203, 1226, 1254, 1285, 1306, 1320, 1330, 1348, 1360, 1391, 1403, 1410, 1416, 1464, 1479, 1486, 1491, 1496, 1499, 1522, 1532, 1573, 1629, 1651, 1723, 2999, 3025, 3034, 3058, 3061, 3066, 3081, 3140, 3152, 3163, 3165, 3178, 3188, 3196, 3207, 3648, 3664
Zero-point energy: 724.5 kJ/mol
Entropy at 298.15 K (vibrations below 60 cm^-1 counted as 60): 511.5 J/(mol K)
Rotational constants (GHz): 0.903, 0.395, 0.320